Interaction energies (calculated, isolated molecules, molecules kept rigid in the shapes that they have in contact, zero with the same shapes far apart, ±0.1 kcal/mol):

NC[C@@H](O)CO and hydrogen sulfide (S), O···S

| distance (Å) | energy (kcal/mol) |
| --- | --- |
| 3.03 | -1.7 |
| 3.23 | -3.7 |
| 3.43 | -4.1 |
| 3.63 | -3.9 |
| 3.83 | -3.4 |
| 4.13 | -2.6 |
| 4.43 | -1.9 |
| 4.93 | -1.2 |
| 5.43 | -0.7 |
| 6.43 | -0.3 |
| 7.43 | -0.2 |
| 9.43 | -0.1 |

C[C@@H]1O[C@@H]1CN and dimethyl sulfide (CSC), H···S

| distance (Å) | energy (kcal/mol) |
| --- | --- |
| 2.22 | -2.9 |
| 2.42 | -5.0 |
| 2.62 | -5.5 |
| 2.82 | -5.2 |
| 3.02 | -4.6 |
| 3.32 | -3.6 |
| 3.62 | -2.8 |
| 4.12 | -1.8 |
| 4.62 | -1.1 |
| 5.62 | -0.5 |
| 6.62 | -0.3 |
| 8.62 | -0.1 |

CS/C(C)=N/O and ethylene oxide (C1CO1), H···O

| distance (Å) | energy (kcal/mol) |
| --- | --- |
| 1.43 | -1.6 |
| 1.63 | -7.7 |
| 1.83 | -9.0 |
| 2.03 | -8.3 |
| 2.23 | -7.0 |
| 2.53 | -5.1 |
| 2.83 | -3.6 |
| 3.33 | -2.0 |
| 3.83 | -1.2 |
| 4.83 | -0.4 |
| 5.83 | -0.2 |
| 7.83 | -0.1 |

CCCN=C=N and dimethyl ether (COC), H···O

| distance (Å) | energy (kcal/mol) |
| --- | --- |
| 1.52 | -1.5 |
| 1.72 | -4.9 |
| 1.92 | -5.7 |
| 2.12 | -5.3 |
| 2.32 | -4.5 |
| 2.62 | -3.4 |
| 2.92 | -2.5 |
| 3.42 | -1.5 |
| 3.92 | -0.9 |
| 4.92 | -0.4 |
| 5.92 | -0.2 |
| 7.92 | -0.1 |